# Proton affinities (calculated, gas phase, 298.15 K, ±2 kJ/mol)

## CCc1cncc(NC(C)=O)c1

{"ion_formed": "CCc1c[nH+]cc(NC(C)=O)c1", "atom": "N", "proton_affinity_kj_per_mol": 964}
{"ion_formed": "CCc1cncc(NC(C)=[OH+])c1", "atom": "O", "proton_affinity_kj_per_mol": 873}

## NCC1CCCC(Cl)C1

{"ion_formed": "[NH3+]CC1CCCC(Cl)C1", "atom": "N", "proton_affinity_kj_per_mol": 934}